# Enthalpies of isomers (calculated, isolated molecules, 298.15 K)

## C6H5FN8O2S3 (±1.3 kJ/mol)

isomer: enthalpy above the lowest of these (kJ/mol)
O/N=C\c1nnc(S[C@H](F)N(O)c2nnsn2)c(S)n1: 7.5
O/N=C/c1nnc(S[C@H](F)N(O)c2nnsn2)c(S)n1: 0.0

## C17H22N2S2 (±1.3 kJ/mol)

N#Cc1ccccc1CC[C@H]1CCC[C@H]2SCNC[C@H]2S1: 12.8
N#Cc1ccccc1CC[C@H]1CCC[C@@H]2SCNC[C@@H]2S1: 6.9
N#Cc1ccccc1CC[C@H]1CCC[C@@H]2SCNC[C@H]2S1: 5.3
N#Cc1ccccc1CC[C@H]1CCC[C@H]2SCNC[C@@H]2S1: 0.0

## C8H13FO2 (±0.9 kJ/mol)

CC(C)(C)[C@H]1C[C@@H](F)OC1=O: 6.2
CC(C)(C)[C@H]1C[C@H](F)OC1=O: 0.0

## C4H4F4 (±0.8 kJ/mol)

F[C@H]1C[C@H]1C(F)(F)F: 10.4
F[C@H]1C[C@@H]1C(F)(F)F: 0.0

## C16H29PSi (±1.2 kJ/mol)

CP(C)[C@H]1CCC[C@]1(C)C#CC1([Si](C)(C)C)CC1: 0.9
CP(C)[C@H]1CCC[C@@]1(C)C#CC1([Si](C)(C)C)CC1: 0.0

## C12H14N2O2 (±3 kJ/mol)

C#CCCNC(=O)[C@H](N)Oc1ccccc1: 182.2
CC(C)N[C@H](C(=O)O)c1ccc(C#N)cc1: 0.0

## C12H16FN3O3S (±4 kJ/mol)

CC(C)(C)C#CNS(=O)(=O)c1cc(O)c(NN)cc1F: 187.6
N[C@H](C(=O)O[C@H]1CCCS[C@H]1F)c1ccn(/C=N/O)c1: 46.3
O=S(=O)(N[C@H]1CNC[C@@H]2COC[C@@H]21)c1ccc(F)cn1: 0.0

## C14H21N3O4 (±1.3 kJ/mol)

CN(C(=O)c1cc(O)oc1CN)[C@]12CC[C@@H](CO)N[C@H]1C2: 9.4
CN(C(=O)c1cc(O)oc1CN)[C@]12CC[C@H](CO)N[C@H]1C2: 0.0